**Computed isomers (isolated molecules, 298.15 K, ±0.2 kcal/mol)**

C14H19NO

{"isomer": "CC(C)(C)c1cccc(/C=C\\CC(N)=O)c1", "relative_enthalpy_kcal_per_mol": 1.1}
{"isomer": "CC(C)(C)c1cccc(/C=C/CC(N)=O)c1", "relative_enthalpy_kcal_per_mol": 0.0}

C4H7ClOS

{"isomer": "S[C@H]1C[C@@H](Cl)CO1", "relative_enthalpy_kcal_per_mol": 0.4}
{"isomer": "S[C@H]1C[C@H](Cl)CO1", "relative_enthalpy_kcal_per_mol": 0.0}